Calculated reaction thermochemistry (gas phase, 298.15 K, ±2 kJ/mol)

reaction: type; heat of reaction (kJ/mol)
CC(=O)C(C)CCCl + ClCl (chlorine) = CC(=O)C(C)CC(Cl)Cl + Cl (hydrogen chloride): chlorination of a saturated carbon; -114
CC(=O)C(C)CCCl + O (water) = CC(CCCl)C(C)(O)O: hydration of the carbonyl group; -16
C#CC(O)C=C + C (methane) = C#CC(C)O + C=C (ethylene): exchange of groups with methane; 14
C#CC(O)C=C + Br (hydrogen bromide) = C#CC(O)C(C)Br: addition of hydrogen bromide to the C=C bond; -87
N#CC=CCBr + ClCl (chlorine) = N#CC=CC(Cl)Br + Cl (hydrogen chloride): chlorination of a saturated carbon; -103
N#CC=CCBr + O (water) = N#CCC(O)CBr: addition of water to the C=C bond; -50
CCCCC(C)C + C (methane) = CC(C)C (isobutane) + CCCC (butane): exchange of groups with methane; 9
CCCCC(C)C + ClCl (chlorine) = CC(C)CCCCCl + Cl (hydrogen chloride): chlorination of a saturated carbon; -121
OCc1csc(CO)n1 + O[N+](=O)[O-] (nitric acid) = O=[N+]([O-])c1sc(CO)nc1CO + O (water): nitration of the aromatic ring with nitric acid; -100
OCc1csc(CO)n1 + ClCl (chlorine) = OCc1nc(CO)c(Cl)s1 + Cl (hydrogen chloride): chlorination of the aromatic ring; -101
COc1ccc(O)[nH]1 + ClCl (chlorine) = COc1[nH]c(O)cc1Cl + Cl (hydrogen chloride): chlorination of the aromatic ring; -102
COc1ccc(O)[nH]1 + ClCl (chlorine) = COc1cc(Cl)c(O)[nH]1 + Cl (hydrogen chloride): chlorination of the aromatic ring; -118
OCC(S)CC(F)(F)F + ClCl (chlorine) = OC(Cl)C(S)CC(F)(F)F + Cl (hydrogen chloride): chlorination of a saturated carbon; -143
OCC(S)CC(F)(F)F + C (methane) = CCC(S)CO + FC(F)F (fluoroform): exchange of groups with methane; 29
CN(C)C1CN1 + ClCl (chlorine) = CN(C)C1(Cl)CN1 + Cl (hydrogen chloride): chlorination of a saturated carbon; -142
CN(C)C1CN1 + ClCl (chlorine) = CN(C)C1NC1Cl + Cl (hydrogen chloride): chlorination of a saturated carbon; -124